# Conformers (calculated, gas phase, atoms numbered as in the SMILES, hydrogens last, machine-learned potential, ±0.4 kJ/mol)

## ONCSc1ncc(Cl)cc1[C@@H](O)c1nc(NO)cs1

conformer,shape,relative energy (kJ/mol)
1,H21-O1-N2-C3 -93°; O1-N2-C3-S4 71°; N2-C3-S4-C5 65°; C3-S4-C5-N6 50°; C10-C11-C12-O13 146°; hydrogen bond O1-H···N15 1.89 Å; hydrogen bond N17-H···O1 2.26 Å,0.0
2,H21-O1-N2-C3 129°; O1-N2-C3-S4 59°; N2-C3-S4-C5 78°; C3-S4-C5-N6 53°; C10-C11-C12-O13 127°,0.1
3,H21-O1-N2-C3 -125°; O1-N2-C3-S4 -177°; N2-C3-S4-C5 79°; C3-S4-C5-N6 -13°; C10-C11-C12-O13 -31°; hydrogen bond O13-H···N15 1.99 Å,0.5
4,H21-O1-N2-C3 -115°; O1-N2-C3-S4 76°; N2-C3-S4-C5 75°; C3-S4-C5-N6 35°; C10-C11-C12-O13 122°; hydrogen bond O13-H···N15 2.09 Å,1.3
5,H21-O1-N2-C3 -123°; O1-N2-C3-S4 -176°; N2-C3-S4-C5 79°; C3-S4-C5-N6 -9°; C10-C11-C12-O13 -19°,1.4

## ONCc1cnc2c(n1)[C@@H](Cl)C[C@@H](O)[C@H]2F

conformer,shape,relative energy (kJ/mol)
1,H17-O1-N2-C3 126°; O1-N2-C3-C4 58°; N2-C3-C4-C5 -127°; C12-C13-O14-H26 72°,0.0
2,H17-O1-N2-C3 90°; O1-N2-C3-C4 -76°; N2-C3-C4-C5 -164°; C12-C13-O14-H26 72°; hydrogen bond O1-H···N9 2.22 Å,3.7
3,H17-O1-N2-C3 129°; O1-N2-C3-C4 -77°; N2-C3-C4-C5 -23°; C12-C13-O14-H26 71°,3.9
4,H17-O1-N2-C3 127°; O1-N2-C3-C4 166°; N2-C3-C4-C5 123°; C12-C13-O14-H26 72°,4.4
5,H17-O1-N2-C3 68°; O1-N2-C3-C4 -62°; N2-C3-C4-C5 179°; C12-C13-O14-H26 71°; hydrogen bond O1-H···N9 2.10 Å,5.7

## ONCc1cnc2c(n1)[C@@H](Cl)C[C@H](O)[C@@H]2F

conformer,shape,relative energy (kJ/mol)
1,H17-O1-N2-C3 -128°; O1-N2-C3-C4 -58°; N2-C3-C4-C5 117°; C12-C13-O14-H26 -74°,0.0
2,H17-O1-N2-C3 128°; O1-N2-C3-C4 -77°; N2-C3-C4-C5 -21°; C12-C13-O14-H26 -73°,2.6
3,H17-O1-N2-C3 127°; O1-N2-C3-C4 167°; N2-C3-C4-C5 118°; C12-C13-O14-H26 -73°,3.8
4,H17-O1-N2-C3 91°; O1-N2-C3-C4 -76°; N2-C3-C4-C5 -167°; C12-C13-O14-H26 -74°; hydrogen bond O1-H···N9 2.26 Å,5.6
5,H17-O1-N2-C3 67°; O1-N2-C3-C4 -60°; N2-C3-C4-C5 172°; C12-C13-O14-H26 -74°; hydrogen bond O1-H···N9 2.14 Å,6.8